**Conformers (calculated, isolated molecules, atoms numbered as in the SMILES, hydrogens last, from a machine-learned potential, ±0.1 kcal/mol)**

COc1ccnc(CC[C@@H]2CCC[C@@H](CSc3ccccn3)C2)n1

conformer: shape | relative energy (kcal/mol)
1: C1-O2-C3-C4 -179°; N6-C7-C8-C9 84°; C7-C8-C9-C10 53°; C8-C9-C10-C11 -96°; C13-C14-C15-S16 -67°; C9 on C10 equatorial; C15 on C14 axial | 0.00
2: C1-O2-C3-C4 177°; N6-C7-C8-C9 64°; C7-C8-C9-C10 55°; C8-C9-C10-C11 -173°; C13-C14-C15-S16 -68°; C9 on C10 equatorial; C15 on C14 axial | 0.24
3: C1-O2-C3-C4 -179°; N6-C7-C8-C9 94°; C7-C8-C9-C10 -177°; C8-C9-C10-C11 -64°; C13-C14-C15-S16 -69°; C9 on C10 equatorial; C15 on C14 axial | 0.48
4: C1-O2-C3-C4 180°; N6-C7-C8-C9 -171°; C7-C8-C9-C10 71°; C8-C9-C10-C11 -150°; C13-C14-C15-S16 -144°; C9 on C10 equatorial; C15 on C14 axial | 0.52
5: C1-O2-C3-C4 -180°; N6-C7-C8-C9 21°; C7-C8-C9-C10 179°; C8-C9-C10-C11 64°; C13-C14-C15-S16 -168°; C9 on C10 equatorial; C15 on C14 axial | 1.73

C=COc1nc(C#Cc2ccnnc2)cc(CNC=O)n1

1: C1-C2-O3-C4 176°; C2-O3-C4-N5 -1°; C15-C16-C17-N18 180°; C16-C17-N18-C19 179°; C17-N18-C19-O20 0° | 0.00
2: C1-C2-O3-C4 -178°; C2-O3-C4-N5 0°; C15-C16-C17-N18 -180°; C16-C17-N18-C19 178°; C17-N18-C19-O20 0° | 0.02
3: C1-C2-O3-C4 179°; C2-O3-C4-N5 0°; C15-C16-C17-N18 -177°; C16-C17-N18-C19 177°; C17-N18-C19-O20 0° | 0.11
4: C1-C2-O3-C4 180°; C2-O3-C4-N5 0°; C15-C16-C17-N18 -89°; C16-C17-N18-C19 84°; C17-N18-C19-O20 4° | 0.55
5: C1-C2-O3-C4 178°; C2-O3-C4-N5 -1°; C15-C16-C17-N18 102°; C16-C17-N18-C19 -80°; C17-N18-C19-O20 -6° | 0.70

CC(C)CN(C)/C=C/Cc1ccccc1

1: C1-C2-C4-N5 58°; C2-C4-N5-C6 60°; C4-N5-C7-C8 154°; C7-C8-C9-C10 119°; C8-C9-C10-C11 127° | 0.00
2: C1-C2-C4-N5 59°; C2-C4-N5-C6 61°; C4-N5-C7-C8 154°; C7-C8-C9-C10 117°; C8-C9-C10-C11 114° | 0.01
3: C1-C2-C4-N5 59°; C2-C4-N5-C6 63°; C4-N5-C7-C8 156°; C7-C8-C9-C10 11°; C8-C9-C10-C11 -97° | 0.10
4: C1-C2-C4-N5 178°; C2-C4-N5-C6 -61°; C4-N5-C7-C8 -154°; C7-C8-C9-C10 116°; C8-C9-C10-C11 122° | 0.33
5: C1-C2-C4-N5 180°; C2-C4-N5-C6 91°; C4-N5-C7-C8 157°; C7-C8-C9-C10 5°; C8-C9-C10-C11 85° | 1.12

CC(C)CN(C)/C=C\Cc1ccccc1

1: C1-C2-C4-N5 177°; C2-C4-N5-C6 55°; C4-N5-C7-C8 -45°; C7-C8-C9-C10 95°; C8-C9-C10-C11 -156° | 0.00
2: C1-C2-C4-N5 180°; C2-C4-N5-C6 68°; C4-N5-C7-C8 71°; C7-C8-C9-C10 130°; C8-C9-C10-C11 -73° | 0.04
3: C1-C2-C4-N5 -60°; C2-C4-N5-C6 -66°; C4-N5-C7-C8 -157°; C7-C8-C9-C10 73°; C8-C9-C10-C11 32° | 0.13
4: C1-C2-C4-N5 64°; C2-C4-N5-C6 -106°; C4-N5-C7-C8 -25°; C7-C8-C9-C10 97°; C8-C9-C10-C11 -5° | 0.24
5: C1-C2-C4-N5 -172°; C2-C4-N5-C6 -108°; C4-N5-C7-C8 -22°; C7-C8-C9-C10 96°; C8-C9-C10-C11 172° | 0.28

COc1cc(/C=C/c2cnns2)cc2ccnnc12

1: C1-O2-C3-C4 0°; C4-C5-C6-C7 1°; C6-C7-C8-C9 180° | 0.00
2: C1-O2-C3-C4 0°; C4-C5-C6-C7 159°; C6-C7-C8-C9 177° | 1.01
3: C1-O2-C3-C4 0°; C4-C5-C6-C7 3°; C6-C7-C8-C9 12° | 1.11
4: C1-O2-C3-C4 0°; C4-C5-C6-C7 156°; C6-C7-C8-C9 -21° | 2.11
5: C1-O2-C3-C4 -142°; C4-C5-C6-C7 -2°; C6-C7-C8-C9 11° | 2.62

CC(C)/C=C\c1cccc(C2CCC2)c1

1: C1-C2-C4-C5 -128°; C4-C5-C6-C7 141°; C9-C10-C11-C12 140° | 0.00
2: C1-C2-C4-C5 -111°; C4-C5-C6-C7 42°; C9-C10-C11-C12 -124° | 0.07
3: C1-C2-C4-C5 128°; C4-C5-C6-C7 41°; C9-C10-C11-C12 35° | 0.19
4: C1-C2-C4-C5 110°; C4-C5-C6-C7 -41°; C9-C10-C11-C12 136° | 0.24